Reaction enthalpies from bond strengths, calculated (isolated molecules, 298.15 K, bond dissociation enthalpies in kcal/mol, ±0.5 kcal/mol):

CC#CC(O)C(C)O + ammonia (N) -> CC#CC(N)O + ethanol (CCO); broken C-C in CC#CC(O)C(C)O 74.2, N-H in ammonia (N) 107.2; formed C-N in CC#CC(N)O 75.4, C-H in ethanol (CCO) 94.7; ΔH 181.4 - 170.1 = 11.3 kcal/mol

CC(=O)OCC(O)CO + water (O) -> glycerol (OCC(O)CO) + acetic acid (CC(=O)O); broken C-O in CC(=O)OCC(O)CO 91.7, O-H in water (O) 118.6; formed C-O in glycerol (OCC(O)CO) 96.2, O-H in acetic acid (CC(=O)O) 109.3; ΔH 210.3 - 205.5 = 4.8 kcal/mol